Calculated proton affinities (gas phase, 298.15 K, machine-learned potential, ±2 kJ/mol)

CC(C)C(NO)C1CCC(OC(F)(F)F)(S(N)(=O)=O)S1

ion formed,atom,proton affinity (kJ/mol)
CC(C)C([NH2+]O)C1CCC(OC(F)(F)F)(S(N)(=O)=O)S1,N,928
CC(C)C(N[OH2+])C1CCC(OC(F)(F)F)(S(N)(=O)=O)S1,O,854
CC(C)C(NO)C1CCC(OC(F)(F)F)(S(N)(=O)=O)[SH+]1,S,811

CC(C)(C)c1ccnc(F)c1

ion formed,atom,proton affinity (kJ/mol)
CC(C)(C)c1cc[nH+]c(F)c1,N,914

O=Cc1coc([N+](=O)[O-])n1

ion formed,atom,proton affinity (kJ/mol)
O=Cc1coc([N+](=O)[O-])[nH+]1,N,795
O=[N+]([O-])c1nc(C=[OH+])co1,O,772

CC(C)(C)c1ccc(C#N)c(-c2ccccc2)c1

ion formed,atom,proton affinity (kJ/mol)
CC(C)(C)c1ccc(C#[NH+])c(-c2ccccc2)c1,N,849